Calculated positions (Å), relaxed molecules. Atoms in no particular order

Positions:
F1 1.70 -0.85 -2.36
H2 1.01 -2.40 -0.40
H3 -0.58 -1.63 -0.17
C4 -0.91 0.91 0.86
F5 -0.13 -1.95 -2.67
C6 -1.54 2.06 1.52
H7 1.00 1.33 1.65
C8 0.46 -1.46 -0.46
C9 0.40 0.67 1.03
O10 2.33 -0.60 0.72
O11 -2.72 2.31 1.42
H12 -0.87 2.69 2.13
F13 -0.20 0.12 -2.08
C14 1.15 -0.46 0.45
H15 -1.55 0.29 0.25
C16 0.46 -1.03 -1.90

Bonds of each atom but hydrogen, with their lengths:
F1: C16 1.33
C4: C6 1.47, C9 1.34, H15 1.08
F5: C16 1.34
C6: C4 1.47, O11 1.21, H12 1.10
C8: H2 1.09, H3 1.09, C14 1.52, C16 1.50
C9: C4 1.34, H7 1.09, C14 1.48
O10: C14 1.22
O11: C6 1.21
F13: C16 1.34
C14: C8 1.52, C9 1.48, O10 1.22
C16: F1 1.33, F5 1.34, C8 1.50, F13 1.34

Double bonds: C4=C9, C6=O11, O10=C14

SMILES: O=C/C=C/C(=O)CC(F)(F)F

Atoms in the order of the SMILES: O11, C6, C4, C9, C14, O10, C8, C16, F1, F13, F5


Positions:
C1 -1.10 -1.89 1.87
C2 3.06 -1.01 -2.41
O3 -0.99 0.05 -0.05
H4 0.79 1.34 1.60
H5 -0.04 1.23 -3.05
C6 -1.89 0.32 0.99
H7 0.46 2.42 2.97
C8 -1.89 -0.82 1.96
H9 -2.11 0.66 -1.67
H10 0.12 0.68 3.11
C11 -1.15 0.88 -1.18
H12 1.07 -0.75 -0.98
C13 0.98 -0.15 -1.87
C14 -0.02 0.67 -2.12
H15 -2.90 0.47 0.59
S16 -1.53 1.89 1.84
F17 3.64 -0.47 -1.34
H18 -1.15 -2.67 2.62
C19 0.13 1.53 2.44
H20 -0.40 -2.01 1.05
H21 -1.18 1.93 -0.86
F22 3.93 -1.04 -3.39
O23 1.99 -0.30 -2.82
H24 -2.58 -0.71 2.78
F25 2.74 -2.26 -2.08

Bonds of each atom but hydrogen, with their lengths:
C1: C8 1.33, H18 1.08, H20 1.08
C2: F17 1.33, F22 1.31, O23 1.35, F25 1.33
O3: C6 1.40, C11 1.41
C6: O3 1.40, C8 1.50, H15 1.10, S16 1.82
C8: C1 1.33, C6 1.50, H24 1.08
C11: O3 1.41, H9 1.10, C14 1.48, H21 1.10
C13: H12 1.08, C14 1.32, O23 1.39
C14: H5 1.09, C11 1.48, C13 1.32
S16: C6 1.82, C19 1.80
F17: C2 1.33
C19: H4 1.09, H7 1.09, H10 1.08, S16 1.80
F22: C2 1.31
O23: C2 1.35, C13 1.39
F25: C2 1.33

Double bonds: C1=C8, C13=C14

SMILES: C=C[C@H](OC/C=C/OC(F)(F)F)SC

Atoms in the order of the SMILES: C1, C8, C6, O3, C11, C14, C13, O23, C2, F25, F22, F17, S16, C19